# Conformers (computed, isolated molecules, atoms numbered as in the SMILES, hydrogens last, from a machine-learned potential, ±0.1 kcal/mol)

## C[Si](C)(C)[C@H](O)CC(=O)Cc1ccccc1

conformer	shape	relative energy (kcal/mol)
1	C1-Si2-C5-O6 -55°; Si2-C5-O6-H27 -165°; Si2-C5-C7-C8 -174°; C5-C7-C8-O9 -61°; C7-C8-C10-C11 65°; hydrogen bond O6-H···O9 2.01 Å	0.00
2	C1-Si2-C5-O6 -178°; Si2-C5-O6-H27 172°; Si2-C5-C7-C8 -180°; C5-C7-C8-O9 -3°; C7-C8-C10-C11 -178°; hydrogen bond O6-H···O9 2.11 Å	0.10
3	C1-Si2-C5-O6 -165°; Si2-C5-O6-H27 57°; Si2-C5-C7-C8 -72°; C5-C7-C8-O9 -19°; C7-C8-C10-C11 -77°	0.76
4	C1-Si2-C5-O6 146°; Si2-C5-O6-H27 -62°; Si2-C5-C7-C8 65°; C5-C7-C8-O9 0°; C7-C8-C10-C11 -77°; hydrogen bond O6-H···O9 2.25 Å	0.80

## C=CC[C@H]1CC[C@@H](c2cccs2)C1

conformer	shape	relative energy (kcal/mol)
1	C1-C2-C3-C4 117°; C2-C3-C4-C5 179°; C6-C7-C8-C9 -124°	0.00
2	C1-C2-C3-C4 -117°; C2-C3-C4-C5 65°; C6-C7-C8-C9 -125°	0.02
3	C1-C2-C3-C4 -119°; C2-C3-C4-C5 63°; C6-C7-C8-C9 111°	0.10
4	C1-C2-C3-C4 -116°; C2-C3-C4-C5 180°; C6-C7-C8-C9 -124°	0.18
5	C1-C2-C3-C4 -118°; C2-C3-C4-C5 179°; C6-C7-C8-C9 124°	0.21

## O=CC1(O)C[C@H]2CCC[C@@H]2C1

conformer	shape	relative energy (kcal/mol)
1	O1-C2-C3-O4 -5°; C2-C3-O4-H13 7°; hydrogen bond O4-H···O1 2.04 Å	0.00
2	O1-C2-C3-O4 142°; C2-C3-O4-H13 -78°	3.17

## FCN[C@H]1CC[C@H](C(F)F)CS1

conformer	shape	relative energy (kcal/mol)
1	F1-C2-N3-C4 -64°; C2-N3-C4-C5 91°; C6-C7-C8-F9 178°; N3 on C4 equatorial; C8 on C7 equatorial	0.00
2	F1-C2-N3-C4 57°; C2-N3-C4-C5 56°; C6-C7-C8-F9 179°; N3 on C4 equatorial; C8 on C7 equatorial	0.91
3	F1-C2-N3-C4 -94°; C2-N3-C4-C5 164°; C6-C7-C8-F9 -64°; N3 on C4 equatorial; C8 on C7 equatorial	1.35
4	F1-C2-N3-C4 73°; C2-N3-C4-C5 -48°; C6-C7-C8-F9 -64°; N3 on C4 equatorial; C8 on C7 equatorial	1.38
5	F1-C2-N3-C4 96°; C2-N3-C4-C5 -55°; C6-C7-C8-F9 61°; N3 on C4 equatorial; C8 on C7 equatorial	1.95

## C1CC[C@H]2Cc3nsnc3C[C@@H]2C1

conformer	shape	relative energy (kcal/mol)
1	C5 on C4 equatorial; C11 on C12 equatorial	0.00
2	differs in other angles	5.99
3	differs in other angles	7.66

## C1CC[C@@H]2Cc3nsnc3C[C@@H]2C1

conformer	shape	relative energy (kcal/mol)
1	C5 on C4 axial; C11 on C12 equatorial	0.00
2	differs in other angles	5.28
3	differs in other angles	7.03
4	differs in other angles	7.48